**Enthalpies of isomers, computed (isolated molecules, 298.15 K)**

C13H19N (±1 kJ/mol):

isomer: relative enthalpy (kJ/mol)
- C/N=C(\Cc1ccccc1)C(C)(C)C: 0
- C/N=C(/Cc1ccccc1)C(C)(C)C: 22

C2H3N3O (±0.7 kJ/mol):

- [N-]=[N+]=N/C=C\O: 0
- [N-]=[N+]=N/C=C/O: 17

C8H7Br (±1.7 kJ/mol):

- C=Cc1cccc(Br)c1: 0
- Br/C=C/c1ccccc1: 2
- Br[C@@H]1C=CC2=CC=C[C@H]21: 99

C13H17F (±3 kJ/mol):

- C[C@H]1CC[C@H](c2ccc(F)cc2)CC1: 0
- Cc1ccc([C@@H]2CC[C@@H](CF)C2)cc1: 26

C5H7BrO5 (±2 kJ/mol):

- COC(=O)[C@@H](O)C(=O)OCBr: 44
- CC(=O)O[C@@H](O)C(=O)OCBr: 5
- CC(=O)OCOC(=O)[C@@H](O)Br: 0

C13H22N4O5S2 (±1.4 kJ/mol):

- CS(=O)(=O)[C@@H]1[C@@H](NC(=O)N[C@H]2C[C@@H]3CCN[C@H]3[C@@H](S)N2)[C@@H]1C(=O)O: 26
- CS(=O)(=O)[C@@H]1[C@@H](NC(=O)N[C@@H]2C[C@H]3CCN[C@H]3[C@H](S)N2)[C@H]1C(=O)O: 0
- CS(=O)(=O)[C@@H]1[C@@H](NC(=O)N[C@@H]2C[C@H]3CCN[C@@H]3[C@H](S)N2)[C@@H]1C(=O)O: 31
- CS(=O)(=O)[C@@H]1[C@@H](NC(=O)N[C@H]2C[C@H]3CCN[C@@H]3[C@@H](S)N2)[C@@H]1C(=O)O: 14